**Vibrations (calculated, isolated molecules, harmonic)**

C[Si](C)(C)[C@H](c1cccc(/C=N\O)c1)[C@H]1S[C@H]1/C=C/c1cnsn1, C17H21N3OS2Si

Frequencies (harmonic, cm-1): 12, 20, 25, 28, 33, 43, 52, 74, 83, 93, 113, 151, 160, 166, 169, 181, 193, 201, 206, 210, 226, 236, 261, 266, 283, 312, 323, 349, 401, 412, 435, 448, 480, 513, 532, 542, 604, 608, 641, 646, 658, 680, 690, 698, 699, 705, 710, 712, 736, 764, 770, 787, 812, 822, 824, 857, 864, 865, 878, 880, 898, 907, 922, 927, 940, 954, 985, 993, 997, 1016, 1032, 1043, 1052, 1115, 1129, 1152, 1172, 1189, 1194, 1228, 1240, 1255, 1272, 1289, 1290, 1298, 1324, 1333, 1340, 1353, 1358, 1360, 1396, 1408, 1433, 1456, 1457, 1460, 1468, 1471, 1477, 1478, 1518, 1522, 1627, 1646, 1693, 1696, 3023, 3024, 3025, 3048, 3101, 3103, 3106, 3114, 3115, 3116, 3138, 3147, 3162, 3163, 3172, 3180, 3190, 3201, 3218, 3257, 3839
Zero-point energy: 9.506 eV
Entropy at 298.15 K (vibrations below 60 cm^-1 counted as 60): 725.9 J/(mol K)
Rotational constants (GHz): 0.390, 0.085, 0.083

C[Si](C)(C)[C@H](c1cccc(/C=N\O)c1)[C@H]1S[C@@H]1/C=C\c1cnsn1, C17H21N3OS2Si

Frequencies (harmonic, cm-1): 16, 17, 23, 28, 30, 42, 57, 77, 86, 92, 126, 153, 159, 169, 173, 175, 185, 200, 201, 210, 217, 234, 236, 255, 274, 305, 336, 354, 393, 436, 453, 480, 497, 511, 535, 558, 604, 613, 630, 641, 668, 680, 691, 698, 705, 708, 713, 724, 735, 762, 774, 784, 798, 816, 820, 843, 864, 865, 877, 881, 895, 898, 911, 925, 938, 958, 990, 998, 1000, 1014, 1036, 1051, 1091, 1106, 1122, 1140, 1178, 1185, 1194, 1202, 1228, 1259, 1279, 1288, 1290, 1297, 1315, 1332, 1340, 1350, 1364, 1367, 1391, 1410, 1456, 1458, 1460, 1464, 1469, 1470, 1472, 1477, 1527, 1527, 1625, 1647, 1685, 1692, 3022, 3023, 3025, 3026, 3103, 3105, 3106, 3109, 3114, 3116, 3127, 3155, 3155, 3163, 3177, 3179, 3196, 3208, 3216, 3268, 3842
Zero-point energy: 9.509 eV
Entropy at 298.15 K (vibrations below 60 cm^-1 counted as 60): 725.6 J/(mol K)
Rotational constants (GHz): 0.384, 0.082, 0.080

C[Si](C)(C)[C@H](c1ccncc1)c1c[nH]nn1, C11H16N4Si

Frequencies (harmonic, cm-1): 35, 40, 53, 68, 82, 113, 155, 164, 173, 175, 183, 205, 216, 228, 258, 274, 323, 353, 387, 530, 584, 596, 625, 664, 683, 686, 692, 703, 711, 734, 752, 763, 784, 793, 811, 851, 862, 867, 877, 888, 896, 982, 985, 1007, 1008, 1038, 1061, 1094, 1108, 1126, 1132, 1205, 1242, 1250, 1265, 1277, 1287, 1287, 1294, 1317, 1361, 1386, 1447, 1455, 1461, 1463, 1466, 1471, 1480, 1496, 1528, 1589, 1603, 1642, 3025, 3026, 3029, 3031, 3105, 3107, 3110, 3113, 3117, 3128, 3164, 3170, 3182, 3202, 3287, 3668
Zero-point energy: 7.012 eV
Entropy at 298.15 K (vibrations below 60 cm^-1 counted as 60): 551.8 J/(mol K)
Rotational constants (GHz): 0.610, 0.412, 0.303

C[Si](C)(C)[C@H](c1cncnn1)[N+](=O)[O-], C7H12N4O2Si

Frequencies (harmonic, cm-1): 15, 44, 53, 77, 118, 138, 144, 162, 174, 183, 184, 209, 228, 246, 254, 330, 370, 386, 500, 604, 636, 654, 683, 688, 702, 716, 735, 774, 778, 798, 811, 868, 874, 877, 894, 938, 958, 1009, 1053, 1086, 1129, 1164, 1209, 1284, 1295, 1299, 1305, 1312, 1393, 1411, 1444, 1454, 1455, 1458, 1467, 1468, 1476, 1550, 1598, 1604, 3031, 3033, 3033, 3112, 3116, 3117, 3118, 3122, 3122, 3123, 3211, 3225
Zero-point energy: 5.337 eV
Entropy at 298.15 K (vibrations below 60 cm^-1 counted as 60): 526.7 J/(mol K)
Rotational constants (GHz): 0.912, 0.484, 0.413